# Geometry, computed (gas phase, Å, at the energy minimum)

19
C5H10N2O2
H 0.121 -0.807 2.780
N 1.241 -0.969 -2.203
O 2.306 -1.563 -2.296
H -2.258 0.381 1.313
H -1.434 1.910 0.941
H 0.526 2.080 -0.843
H -0.290 1.228 -2.262
N -0.153 0.262 1.009
C 1.113 -0.015 -1.106
O 0.281 -1.126 -2.944
H -0.971 -0.629 -0.792
C -1.340 0.964 1.472
C 0.199 1.161 -1.303
H -0.840 -1.676 1.566
H 0.915 -1.499 1.360
H -1.243 1.170 2.536
H 2.024 0.076 -0.542
C -0.212 0.048 -0.401
C 0.015 -1.000 1.714
SMILES: CN(C)[C@H]1C[C@@H]1[N+](=O)[O-]

49
C16H26N2O4S
H -0.808 3.085 1.326
C 1.931 -1.146 2.030
C -0.746 -3.624 3.162
H -2.762 4.552 0.161
O 4.333 -0.444 0.240
H 1.878 -3.074 2.995
C 1.246 -2.187 2.910
H 3.793 -0.477 -2.502
H 0.569 2.660 0.318
H 2.155 -1.198 -2.415
C -0.512 2.803 0.314
O -0.055 -0.890 -2.460
N -0.146 -0.921 -0.182
C -1.247 -4.482 3.846
H 0.685 -4.014 0.911
H -2.065 0.599 -3.123
S 3.019 -0.470 -0.339
H -2.086 3.084 -2.935
O -3.150 3.097 -1.152
C -0.866 3.932 -0.655
C -2.245 1.073 -2.157
H -1.696 -5.231 4.450
C 0.718 -2.064 -0.006
H -0.902 -3.387 0.470
O 2.270 0.756 -0.427
H 3.607 -2.139 -1.889
H -3.002 0.476 -1.639
H -0.765 -1.731 2.309
C -2.801 2.471 -2.381
C 2.077 -1.673 0.602
H -0.433 3.730 -1.636
C 0.064 -3.115 0.892
H -0.322 -0.261 0.568
H -2.131 1.603 0.195
H -0.387 4.851 -0.306
H -2.505 5.023 -1.521
C 3.143 -1.158 -1.958
H 1.352 -0.219 2.016
C -0.344 -0.362 -1.394
H 1.109 -1.794 3.917
N -1.138 1.507 0.033
H -3.710 2.404 -2.980
H -0.200 1.652 -1.841
H 2.719 -2.559 0.611
H 0.859 -2.489 -0.999
C -0.954 1.037 -1.343
C -0.108 -2.607 2.328
H 2.915 -0.899 2.428
C -2.355 4.218 -0.793
SMILES: C#C[C@H]1CC[C@H](S(C)(=O)=O)[C@H](NC(=O)[C@H]2CCOCCCN2)C1

49
C16H26N2O4S
H 0.308 4.184 -4.446
H 3.460 -5.232 3.810
H -1.890 -1.947 3.258
N -0.232 0.670 -2.385
H -0.596 -0.739 -0.955
H 3.359 2.283 -3.607
C -1.023 -1.307 3.454
H 1.005 -1.543 4.143
H 2.455 3.261 -2.451
H -1.438 2.214 -1.712
C 2.215 1.140 -2.197
H -2.215 1.135 -2.845
H 1.774 -1.694 1.687
C 1.689 -3.970 3.167
H 0.160 0.373 -3.268
H -0.284 -3.782 2.539
C 0.566 -3.127 2.761
N 0.055 -0.760 -0.180
C 0.152 -2.175 3.886
H -0.111 -2.744 4.777
C 0.911 -2.332 1.500
C 2.632 -4.639 3.509
H 1.168 -3.009 0.685
H -4.096 0.282 0.873
C -0.260 -1.456 1.048
C 0.941 0.258 -0.234
H -1.021 2.066 -4.743
O -2.542 1.131 2.996
H 0.153 0.173 2.391
H -1.104 -2.116 0.826
C 0.855 1.107 -1.505
H -3.543 -1.190 1.708
H -1.307 -0.618 4.245
C -1.005 2.616 -3.798
O -1.543 1.531 0.765
C 0.315 3.362 -3.726
S -2.003 0.614 1.771
H 0.632 2.104 -1.114
H -1.818 3.345 -3.845
H 2.995 1.132 -1.434
H -2.908 -0.780 0.076
H 2.329 0.231 -2.794
C -3.257 -0.392 1.028
O 1.403 2.508 -4.059
C -0.675 -0.515 2.195
C -1.280 1.663 -2.639
H 0.461 3.795 -2.733
O 1.744 0.524 0.649
C 2.412 2.363 -3.075
SMILES: C#C[C@H]1CC[C@H](S(C)(=O)=O)[C@@H](NC(=O)[C@H]2CCOCCCN2)C1

30
C11H13N5O
H 0.305 0.052 0.011
C 0.477 0.942 3.500
N 0.749 -3.165 1.845
H -0.912 2.139 -1.822
H 0.463 -1.617 -1.907
C 0.865 1.086 -2.461
O -0.176 -1.946 1.447
H 0.475 2.384 -0.769
H 1.758 0.655 -1.998
H -0.677 0.466 -3.822
C 0.222 -1.008 2.274
H 1.206 1.896 -3.106
H -1.647 -1.330 -0.641
H -2.006 1.509 2.385
C -1.298 1.000 1.735
N 1.476 -2.806 2.749
C -0.049 1.641 -1.374
C -1.291 -0.535 -1.297
H -0.915 -1.841 -2.969
H 0.218 1.963 3.748
C -0.200 0.303 2.458
C 0.158 0.012 -3.280
N -1.489 1.099 0.483
H -2.167 -0.064 -1.750
C -0.376 -1.097 -2.380
H 0.836 -0.400 -4.029
C -0.561 0.520 -0.472
N 1.460 0.433 4.264
C 1.239 -1.473 3.111
N 1.858 -0.816 4.069
SMILES: C(=N/C1CCCCC1)/c1cnnc2nnoc12

21
C10H8ClNS
C -0.290 -0.342 0.265
C -1.287 0.401 2.341
N -1.082 3.515 3.938
H 0.287 -2.041 -3.382
C 0.296 0.920 0.108
H 1.666 -2.393 -1.342
S -1.232 -2.535 -1.030
H 0.888 1.139 -0.768
C -1.086 -0.584 1.391
C 1.200 -1.423 -1.531
C -0.098 -1.399 -0.750
H -1.890 0.206 3.216
H 0.519 2.898 0.911
C 1.001 -1.304 -3.029
H 1.943 -1.413 -3.557
Cl 0.352 0.304 -3.468
H -1.539 -1.557 1.510
C -0.914 2.686 3.147
C -0.704 1.659 2.167
H 1.890 -0.656 -1.183
C 0.081 1.920 1.045
SMILES: N#Cc1ccc(C(=S)CCCl)cc1

18
C5H8BNO3
C 0.645 0.802 -0.679
O -0.256 -2.859 0.125
C 1.168 2.089 -1.245
N 1.328 -1.031 2.670
C 0.446 -0.743 1.979
H -1.568 -0.399 1.660
H 0.427 -2.904 0.798
C -0.451 0.894 0.361
O -1.763 -1.417 -0.959
H -0.231 1.700 1.062
B -0.834 -1.639 0.009
C -0.653 -0.449 1.065
H 1.761 2.595 -0.481
H 1.790 1.891 -2.112
O 1.062 -0.282 -1.029
H 0.346 2.753 -1.509
H -1.369 1.167 -0.164
H -1.846 -2.167 -1.552
SMILES: CC(=O)C[C@H](C#N)B(O)O